Bond lengths and angles of O=[N+]([O-])[C@H]1CNCCC[C@@H]2CCOC[C@H]21 (computed, isolated molecules, atoms numbered as in the SMILES, hydrogens last)

bond	length (Å)
O1=N2	1.221
N2-O3	1.222
N2-C4	1.507
C4-C5	1.521
C5-N6	1.455
N6-C7	1.467
C7-C8	1.528
C8-C9	1.530
C9-C10	1.536
C10-C11	1.527
C11-C12	1.519
C12-O13	1.417
O13-C14	1.414
C14-C15	1.526
C15-C4	1.529
C15-C10	1.536
C4-H16	1.087
C5-H17	1.099
C5-H18	1.088
N6-H19	1.008
C7-H20	1.091
C7-H21	1.096
C8-H22	1.093
C8-H23	1.093
C9-H24	1.094
C9-H25	1.092
C10-H26	1.091
C11-H27	1.093
C11-H28	1.093
C12-H29	1.098
C12-H30	1.088
C14-H31	1.098
C14-H32	1.088
C15-H33	1.096

angle	value (degrees)
O1-N2-O3	125.0
O1-N2-C4	116.7
O3-N2-C4	118.3
N2-C4-C5	108.9
N2-C4-C15	107.3
C5-C4-C15	118.9
C4-C5-N6	110.8
C5-N6-C7	115.7
N6-C7-C8	112.9
C7-C8-C9	117.5
C8-C9-C10	114.3
C9-C10-C11	112.8
C9-C10-C15	114.0
C11-C10-C15	106.6